Effects of one substituent (calculated, isolated molecules, 298.15 K, ±0.5 kcal/mol):

Bond dissociation enthalpy:

substituent	molecule	product	bond dissociation enthalpy (kcal/mol)
H	NC(=S)NBr	NC(=S)[N]Br + [H]	88.8
methylsulfinyl	CS(=O)NC(=S)NBr	CS(=O)NC(=S)[N]Br + [H]	89.2
cyclopropyl	S=C(NBr)NC1CC1	S=C([N]Br)NC1CC1 + [H]	89.3
ethyl	CCNC(=S)NBr	CCNC(=S)[N]Br + [H]	90.3
chloromethyl	S=C(NBr)NCCl	S=C([N]Br)NCCl + [H]	90.7
2-oxopropyl	CC(=O)CNC(=S)NBr	CC(=O)CNC(=S)[N]Br + [H]	91.0

substituent	molecule	product	bond dissociation enthalpy (kcal/mol)
tert-butyl	CC(C)(C)c1ccnc(S(C)(=O)=O)n1	CC(C)(C)c1[c]cnc(S(C)(=O)=O)n1 + [H]	113.8
silyl	CS(=O)(=O)c1nccc([SiH3])n1	CS(=O)(=O)c1nc[c]c([SiH3])n1 + [H]	114.1
ethyl	CCc1ccnc(S(C)(=O)=O)n1	CCc1[c]cnc(S(C)(=O)=O)n1 + [H]	114.6
cyclopropyl	CS(=O)(=O)c1nccc(C2CC2)n1	CS(=O)(=O)c1nc[c]c(C2CC2)n1 + [H]	114.7
benzyl	CS(=O)(=O)c1nccc(Cc2ccccc2)n1	CS(=O)(=O)c1nc[c]c(Cc2ccccc2)n1 + [H]	114.8
H	CS(=O)(=O)c1ncccn1	CS(=O)(=O)c1nc[c]cn1 + [H]	115.0
hydroxymethyl	CS(=O)(=O)c1nccc(CO)n1	CS(=O)(=O)c1nc[c]c(CO)n1 + [H]	115.1
methoxy	COc1ccnc(S(C)(=O)=O)n1	COc1[c]cnc(S(C)(=O)=O)n1 + [H]	116.4
acetyl	CC(=O)c1ccnc(S(C)(=O)=O)n1	CC(=O)c1[c]cnc(S(C)(=O)=O)n1 + [H]	117.0
formyl	CS(=O)(=O)c1nccc(C=O)n1	CS(=O)(=O)c1nc[c]c(C=O)n1 + [H]	117.0
fluoro	CS(=O)(=O)c1nccc(F)n1	CS(=O)(=O)c1nc[c]c(F)n1 + [H]	117.0
carbamoyl	CS(=O)(=O)c1nccc(C(N)=O)n1	CS(=O)(=O)c1nc[c]c(C(N)=O)n1 + [H]	117.6

Proton affinity:

substituent	molecule	product	proton affinity (kcal/mol)
trifluoromethoxy	C=CC(N)C(=O)NCOC(F)(F)F	C=CC([NH3+])C(=O)NCOC(F)(F)F	216.3
cyano	C=CC(N)C(=O)NCC#N	C=CC([NH3+])C(=O)NCC#N	216.4
mercapto	C=CC(N)C(=O)NCS	C=CC([NH3+])C(=O)NCS	221.0
methoxy	C=CC(N)C(=O)NCOC	C=CC([NH3+])C(=O)NCOC	222.3
silyl	C=CC(N)C(=O)NC[SiH3]	C=CC([NH3+])C(=O)NC[SiH3]	223.8
methyl	C=CC(N)C(=O)NCC	C=CC([NH3+])C(=O)NCC	224.7
dimethylamino	C=CC(N)C(=O)NCN(C)C	C=CC([NH3+])C(=O)NCN(C)C	225.1
carbamoyl	C=CC(N)C(=O)NCC(N)=O	C=CC([NH3+])C(=O)NCC(N)=O	225.5
cyclopropyl	C=CC(N)C(=O)NCC1CC1	C=CC([NH3+])C(=O)NCC1CC1	225.8
acetoxy	C=CC(N)C(=O)NCOC(C)=O	C=CC([NH3+])C(=O)NCOC(C)=O	225.9
acetamido	C=CC(N)C(=O)NCNC(C)=O	C=CC([NH3+])C(=O)NCNC(C)=O	228.5
aminomethyl	C=CC(N)C(=O)NCCN	C=CC([NH3+])C(=O)NCCN	229.1